# Conformers of C#Cc1cscc1CN, computed (isolated molecules, atoms numbered as in the SMILES, hydrogens last, machine-learned potential, ±0.1 kcal/mol)

| conformer | shape | energy above the lowest (kcal/mol) |
| --- | --- | --- |
| 1 | C6-C7-C8-N9 111°; C7-C8-N9-H15 -55° | 0.00 |
| 2 | C6-C7-C8-N9 -107°; C7-C8-N9-H15 -178° | 1.30 |